## Conformers, computed (gas phase, atoms numbered as in the SMILES, hydrogens last, ±0.4 kJ/mol)

### C[C@@H]1CC[C@]([N+](=O)[O-])(S(C)(=O)=O)C1

conformer  shape                                 relative energy (kJ/mol)
1          C4-C5-N6-O7 -11°; C4-C5-S9-C10 -172°  0.00
2          C4-C5-N6-O7 125°; C4-C5-S9-C10 60°    0.77
3          C4-C5-N6-O7 -6°; C4-C5-S9-C10 -170°   2.27
4          C4-C5-N6-O7 156°; C4-C5-S9-C10 -51°   23.41
5          C4-C5-N6-O7 136°; C4-C5-S9-C10 -72°   25.04

### C[C@@H]1CC[C@H]([Si](C)(C)C)CN1

conformer  shape                                                   relative energy (kJ/mol)
1          C4-C5-Si6-C7 71°; C1 on C2 equatorial; Si6 on C5 axial  0.00
2          C4-C5-Si6-C7 52°                                        22.53
3          C4-C5-Si6-C7 -175°                                      23.04
4          C4-C5-Si6-C7 171°                                       23.92

### C[C@@H]1CC[C@@]1(C#N)NOC(C)(C)C

conformer  shape                                                    relative energy (kJ/mol)
1          C4-C5-N8-O9 161°; C5-N8-O9-C10 139°; N8-O9-C10-C11 -62°  0.00
2          C4-C5-N8-O9 177°; C5-N8-O9-C10 -141°; N8-O9-C10-C11 62°  0.24
3          C4-C5-N8-O9 -61°; C5-N8-O9-C10 -140°; N8-O9-C10-C11 61°  1.26
4          C4-C5-N8-O9 -79°; C5-N8-O9-C10 146°; N8-O9-C10-C11 59°   2.61

### C[C@@H]1CC[C@@H]1Br

conformer  shape                    relative energy (kJ/mol)
1          differs in other angles  0.00
2          differs in other angles  3.23

### C[C@@H]1CC[C@H]1Br

conformer  shape                    relative energy (kJ/mol)
1          differs in other angles  0.00
2          differs in other angles  9.74

### C[C@@H]1CC[C@H]1C(=O)N[C@H]1CCON1C=O

conformer  shape                                                                         relative energy (kJ/mol)
1          C4-C5-C6-O7 18°; C5-C6-N8-C9 -160°; C6-N8-C9-C10 -53°; O12-N13-C14-O15 -163°  0.00
2          C4-C5-C6-O7 38°; C5-C6-N8-C9 176°; C6-N8-C9-C10 68°; O12-N13-C14-O15 -165°    3.78
3          C4-C5-C6-O7 129°; C5-C6-N8-C9 172°; C6-N8-C9-C10 71°; O12-N13-C14-O15 -166°   6.59
4          C4-C5-C6-O7 136°; C5-C6-N8-C9 172°; C6-N8-C9-C10 76°; O12-N13-C14-O15 -166°   10.86